Computed electron affinities of radicals (gas phase, 298.15 K, ±0.5 kcal/mol)

radical	anion	electron affinity (kcal/mol)
[CH2]C(=O)CCCCC(C)(C)C	[CH2-]C(=O)CCCCC(C)(C)C	44.4
CC(=O)[CH]CCCC(C)(C)C	CC(=O)[CH-]CCCC(C)(C)C	41.1
[CH2]C(=O)CCCCC(C)=O	[CH2-]C(=O)CCCCC(C)=O	51.2
CC(=O)[CH]CCCC(C)=O	CC(=O)[CH-]CCCC(C)=O	44.2